Computed conformers (gas phase, atoms numbered as in the SMILES, hydrogens last, from a machine-learned potential, ±0.004 eV)

C[C@H]1CCCCC[C@@H]1N(C)c1ccc(/C=N/O)[nH]1:

conformer	shape	relative energy (eV)
1	C7-C8-N9-C10 -54°; C8-N9-C11-C12 -128°; C13-C14-C15-N16 180°; C15-N16-O17-H40 180°	0.000
2	C7-C8-N9-C10 -61°; C8-N9-C11-C12 20°; C13-C14-C15-N16 -180°; C15-N16-O17-H40 179°	0.034
3	C7-C8-N9-C10 -58°; C8-N9-C11-C12 34°; C13-C14-C15-N16 -178°; C15-N16-O17-H40 180°	0.049
4	C7-C8-N9-C10 86°; C8-N9-C11-C12 -20°; C13-C14-C15-N16 179°; C15-N16-O17-H40 -180°	0.083

C[C@H]1CCCCC[C@@H]1N(C)c1ccc(/C=N\O)[nH]1:

conformer	shape	relative energy (eV)
1	C7-C8-N9-C10 -52°; C8-N9-C11-C12 -132°; C13-C14-C15-N16 179°; C15-N16-O17-H40 179°; hydrogen bond N18-H···O17 2.06 Å	0.000
2	C7-C8-N9-C10 -54°; C8-N9-C11-C12 31°; C13-C14-C15-N16 -179°; C15-N16-O17-H40 -180°; hydrogen bond N18-H···O17 2.05 Å	0.035
3	C7-C8-N9-C10 -77°; C8-N9-C11-C12 146°; C13-C14-C15-N16 179°; C15-N16-O17-H40 -179°; hydrogen bond N18-H···O17 2.05 Å	0.052